Calculated enthalpies of homolysis (isolated molecules, 298.15 K, from a machine-learned potential, ±2 kJ/mol):

CC(=O)OC1COC(C2CC2)C1:

bond: radicals formed, enthalpy of homolysis (kJ/mol)
C-H: CC(=O)OC1COC(C2[CH]C2)C1 + [H], 455
C-H: CC(=O)OC1COC([C]2CC2)C1 + [H], 449
C-O: C[C]=O + [O]C1COC(C2CC2)C1, 418
C-H: CC(=O)O[C]1COC(C2CC2)C1 + [H], 416
C-H: CC(=O)OC1[CH]C(C2CC2)OC1 + [H], 416
C-H: [CH2]C(=O)OC1COC(C2CC2)C1 + [H], 412
C-C: CC(=O)OC1C[CH]OC1 + [CH]1CC1, 398
C-C: [CH3] + O=[C]OC1COC(C2CC2)C1, 394
C-H: CC(=O)OC1[CH]OC(C2CC2)C1 + [H], 387
C-H: CC(=O)OC1CO[C](C2CC2)C1 + [H], 386
C-O: CC([O])=O + [CH]1COC(C2CC2)C1, 371

Fc1nccc(S)n1:

C-F: [F] + Sc1ccn[c]n1, 541
C-H: Fc1nc[c]c(S)n1 + [H], 488
C-H: Fc1n[c]cc(S)n1 + [H], 454
S-H: Fc1nccc([S])n1 + [H], 377
C-S: Fc1n[c]ccn1 + [SH], 362

CCCCCCCCl:

C-H: [CH2]CCCCCCCl + [H], 425
C-H: CCCC[CH]CCCl + [H], 416
C-H: CC[CH]CCCCCl + [H], 414
C-H: C[CH]CCCCCCl + [H], 413
C-H: CCC[CH]CCCCl + [H], 413
C-H: CCCCC[CH]CCl + [H], 411
C-H: CCCCCC[CH]Cl + [H], 408
C-C: [CH3] + [CH2]CCCCCCl, 375
C-C: [CH2]CCC + [CH2]CCCl, 373
C-C: [CH2]CCCC + [CH2]CCl, 372
C-C: [CH2]CC + [CH2]CCCCl, 371
C-C: [CH2]CCCCC + [CH2]Cl, 371
C-C: [CH2]C + [CH2]CCCCCl, 370
C-Cl: [CH2]CCCCCC + [Cl], 357

C=CCC(C)CC#N:

C-C: [CH2]C(C)CC=C + [C]#N, 513
C-H: [CH]=CCC(C)CC#N + [H], 467
C-H: C=[C]CC(C)CC#N + [H], 451
C-H: [CH2]C(CC#N)CC=C + [H], 430
C-C: [CH]=C + [CH2]C(C)CC#N, 425
C-H: C=CC[C](C)CC#N + [H], 413
C-H: C=CCC(C)[CH]C#N + [H], 395
C-C: C=CC[CH]CC#N + [CH3], 380
C-H: C=C[CH]C(C)CC#N + [H], 364
C-C: C=CC[CH]C + [CH2]C#N, 350
C-C: [CH2]C=C + C[CH]CC#N, 318

CP(C)CSC(=O)CP(C)C:

C-H: [CH2]P(C)CSC(=O)CP(C)C + [H], 419
C-H: [CH2]P(C)CC(=O)SCP(C)C + [H], 408
C-H: CP(C)[CH]SC(=O)CP(C)C + [H], 380
C-H: CP(C)[CH]C(=O)SCP(C)C + [H], 374
C-C: CP(C)CS[C]=O + [CH2]P(C)C, 332
C-S: CP(C)C[S] + CP(C)C[C]=O, 314
C-P: [CH3] + C[P]CSC(=O)CP(C)C, 310
C-P: C[P]CC(=O)SCP(C)C + [CH3], 310
C-P: [CH2]C(=O)SCP(C)C + C[P]C, 288
C-S: [CH2]P(C)C + CP(C)CC(=O)[S], 285
C-P: C[P]C + [CH2]SC(=O)CP(C)C, 283

C=C(C)c1ncccc1S:

C-H: C=C(C)c1nc[c]cc1S + [H], 474
C-H: C=C(C)c1ncc[c]c1S + [H], 470
C-H: [CH]=C(C)c1ncccc1S + [H], 468
C-H: C=C(C)c1n[c]ccc1S + [H], 450
C-C: C=[C]C + Sc1[c]nccc1, 448
C-C: C=[C]c1ncccc1S + [CH3], 388
C-H: [CH2]C(=C)c1ncccc1S + [H], 372
C-S: C=C(C)c1[c]cccn1 + [SH], 353
S-H: C=C(C)c1ncccc1[S] + [H], 340

COC(=O)CC(O)CC(C)C:

O-H: COC(=O)CC([O])CC(C)C + [H], 457
C-H: [CH2]C(C)CC(O)CC(=O)OC + [H], 426
C-O: C[O] + CC(C)CC(O)C[C]=O, 425
C-H: [CH2]OC(=O)CC(O)CC(C)C + [H], 422
C-H: COC(=O)CC(O)[CH]C(C)C + [H], 420
C-O: COC(=O)C[CH]CC(C)C + [OH], 411
C-H: COC(=O)CC(O)C[C](C)C + [H], 407
C-C: CO[C]=O + [CH2]C(O)CC(C)C, 405
C-H: COC(=O)[CH]C(O)CC(C)C + [H], 403
C-H: COC(=O)C[C](O)CC(C)C + [H], 391
C-O: [CH3] + CC(C)CC(O)CC([O])=O, 374
C-C: [CH2]C(O)CC(=O)OC + C[CH]C, 372
C-C: C[CH]CC(O)CC(=O)OC + [CH3], 370
C-C: COC(=O)C[CH]O + [CH2]C(C)C, 362
C-C: [CH2]C(=O)OC + CC(C)C[CH]O, 358

NCc1ccc2c(O)c[nH]c2c1:

C-H: NCc1[c]c2[nH]cc(O)c2cc1 + [H], 475
C-H: NCc1[c]cc2c(O)c[nH]c2c1 + [H], 473
C-O: NCc1ccc2[c]c[nH]c2c1 + [OH], 471
C-H: NCc1c[c]c2c(O)c[nH]c2c1 + [H], 470
C-H: NCc1ccc2c(O)[c][nH]c2c1 + [H], 467
N-H: [NH]Cc1ccc2c(O)c[nH]c2c1 + [H], 419
C-C: [CH2]N + Oc1c[nH]c2c[c]ccc12, 399
N-H: NCc1ccc2c(c1)[N]C=C2O + [H], 350
C-H: N[CH]c1ccc2c(O)c[nH]c2c1 + [H], 334
O-H: NCc1ccc2c([O])c[nH]c2c1 + [H], 311
C-N: [NH2] + [CH2]c1ccc2c(O)c[nH]c2c1, 302